Reaction energies (calculated, gas phase, 298.15 K, ±0.5 to 1.2 kcal/mol)

reaction	reaction enthalpy (kcal/mol)	ΔG (kcal/mol)
C=CC(C=O)CF + chlorine, ClCl -> C=CC(Cl)(C=O)CF + hydrogen chloride, Cl	-28.1	-26.9
C=CC(C=O)CF + water, O -> CC(O)C(C=O)CF	-13.1	-1.2
ON=CC1NCCS1 + methane, C -> C=NO + CC1NCCS1	4.3	2.7
ON=CC1NCCS1 + chlorine, ClCl -> ON=CC1NCC(Cl)S1 + hydrogen chloride, Cl	-30.5	-29.6
C=Cc1ccc2nc(OC)[nH]c2c1 + hydrogen bromide, Br -> COc1nc2ccc(CCBr)cc2[nH]1	-15.1	-4.4
C=Cc1ccc2nc(OC)[nH]c2c1 + 1,3-butadiene, C=CC=C -> COc1nc2ccc(C3CC=CCC3)cc2[nH]1	-37.1	-22.1
O=C(O)CC=CCF + hydrogen bromide, Br -> O=C(O)CC(Br)CCF	-18.3	-6.6
O=C(O)CC=CCF + hydrogen chloride, Cl -> O=C(O)CCC(Cl)CF	-16.8	-5.2
OCC1CC(C2CC2)CCC1F + hydrogen, [H][H] -> CC(C)C1CCC(F)C(CO)C1	-35.6	-27.6
OCC1CC(C2CC2)CCC1F -> C=C1CC(C2CC2)CCC1F + water, O	8.7	-2.7
CC(=O)c1nc2ccc(Br)cc2[nH]1 + hydroxylamine, NO -> CC(=NO)c1nc2ccc(Br)cc2[nH]1 + water, O	-12.0	-10.3
CC(=O)c1nc2ccc(Br)cc2[nH]1 + chlorine, ClCl -> O=C(CCl)c1nc2ccc(Br)cc2[nH]1 + hydrogen chloride, Cl	-23.4	-22.5
aminomethylbenzene, NCc1ccccc1 + chlorine, ClCl -> NCc1ccccc1Cl + hydrogen chloride, Cl	-30.4	-29.4
aminomethylbenzene, NCc1ccccc1 + nitric acid, O[N+](=O)[O-] -> NCc1ccc([N+](=O)[O-])cc1 + water, O	-31.2	-29.8
CCOc1cc(Sc2cnnc(C=O)c2CC)[nH]c1O + hydrogen peroxide, OO -> CCOc1cc(S(=O)c2cnnc(C=O)c2CC)[nH]c1O + water, O	-43.2	-41.8
CCOc1cc(Sc2cnnc(C=O)c2CC)[nH]c1O + nitric acid, O[N+](=O)[O-] -> CCOc1cc(Sc2c([N+](=O)[O-])nnc(C=O)c2CC)[nH]c1O + water, O	-21.7	-20.1
C=CC1CCC(C#N)CC1 + hydrogen, [H][H] -> CCC1CCC(C#N)CC1	-29.9	-21.2
C=CC1CCC(C#N)CC1 + methane, C -> hydrogen cyanide, C#N + C=CC1CCC(C)CC1	9.7	9.3
O=CCC(=O)CBr + chlorine, ClCl -> O=CC(Cl)C(=O)CBr + hydrogen chloride, Cl	-23.8	-23.2
O=CCC(=O)CBr + hydrogen cyanide, C#N -> N#CC(O)(CBr)CC=O	-12.4	-0.4
COC1CCCC1P(=O)(O)O + chlorine, ClCl -> COC1CCCC1(Cl)P(=O)(O)O + hydrogen chloride, Cl	-28.0	-27.1
COC1CCCC1P(=O)(O)O + chlorine, ClCl -> COC1CCC(Cl)C1P(=O)(O)O + hydrogen chloride, Cl	-29.4	-28.5